## Geometry (calculated, gas phase, Å, at the energy minimum)

### C=C(/C=C/C=O)CC, C7H10O

18
C7H10O
C -0.66 1.80 -0.53
H -0.81 -0.22 1.50
H -0.70 1.97 0.53
C 0.20 -0.47 1.16
H 0.83 0.37 1.46
C -0.25 0.64 -1.07
H -0.24 0.56 -2.16
O -1.46 3.98 -1.00
H 1.69 -1.99 1.59
C -1.07 2.90 -1.40
H 0.53 -1.62 -2.12
C 0.19 -0.54 -0.34
C 0.67 -1.73 1.87
H 0.89 -2.54 -0.55
C 0.56 -1.63 -1.03
H 0.03 -2.58 1.63
H -1.02 2.69 -2.49
H 0.64 -1.59 2.95

Rotational constants (GHz): 5.142, 0.861, 0.744

### C=C(/C=C/C=O)[N+](=O)[O-], C5H5NO3

14
C5H5NO3
O 0.89 1.58 -2.77
O -1.58 -1.66 3.01
O -0.33 2.43 -1.20
C 0.50 0.30 -0.88
H 1.70 -0.57 -2.35
C 1.25 -0.68 -1.38
H -1.36 0.33 2.75
H -0.38 1.28 0.85
N 0.35 1.54 -1.68
H 1.41 -1.58 -0.81
C -0.58 -0.80 1.05
C -1.22 -0.70 2.37
H -0.46 -1.79 0.64
C -0.19 0.31 0.41

Rotational constants (GHz): 4.668, 0.735, 0.640

### C=C(/C=C\C=O)[N+](=O)[O-], C5H5NO3

14
C5H5NO3
C 1.11 0.54 -1.17
O -2.09 0.22 2.26
C -0.27 -0.01 0.82
O -1.05 2.01 1.61
H 0.32 -1.95 0.35
H -1.16 -1.79 1.47
H -0.50 -0.83 -1.76
H 1.20 1.57 0.66
N -1.22 0.80 1.63
O 0.93 -0.71 -3.16
C 0.73 0.77 0.10
C -0.38 -1.33 0.88
C 0.46 -0.41 -2.08
H 1.92 1.12 -1.60

Rotational constants (GHz): 3.892, 0.871, 0.774

### C=C(/C=C\C=O)c1ccc(C#N)cc1, C12H9NO

23
C12H9NO
C 1.16 -0.01 -0.42
C -2.43 -0.34 0.71
H 2.38 0.83 1.09
H 0.60 -1.41 -1.99
C 1.87 1.69 -2.86
N -4.35 -1.03 3.56
C -2.27 -0.65 2.06
C 2.30 0.51 0.06
H 1.74 2.22 -1.90
C 0.12 -0.56 1.80
H 1.11 -0.67 2.22
C -0.99 -0.75 2.61
H -3.42 -0.26 0.29
H -0.87 -1.01 3.65
H -1.44 0.10 -1.13
O 2.33 2.25 -3.83
C -1.31 -0.15 -0.09
C -3.42 -0.86 2.89
C -0.02 -0.24 0.45
H 1.32 -0.13 -3.89
H 3.17 0.61 -0.57
C 1.40 0.29 -2.90
C 1.03 -0.42 -1.82

Rotational constants (GHz): 2.209, 0.280, 0.261

### C=C(/C=C\C=O)c1ccc(F)cc1, C11H9FO

22
C11H9FO
H -2.22 -1.76 -1.47
C -0.96 0.24 -0.06
H -1.73 0.60 -3.44
C 2.78 -0.14 0.37
H -0.31 0.73 2.53
H -3.05 0.01 0.15
H 3.66 -0.37 -0.21
C -1.01 0.70 -1.46
H 1.95 0.63 3.57
C -2.41 -1.15 -2.37
C 2.90 0.11 1.72
H -0.44 1.60 -1.68
H -2.04 -0.45 1.62
C 1.51 -0.09 -0.20
O -3.13 -1.57 -3.26
C 0.55 0.46 1.93
C -1.70 0.13 -2.46
H 1.40 -0.29 -1.26
C 0.38 0.20 0.57
C -2.07 -0.09 0.61
C 1.81 0.42 2.52
F 4.12 0.08 2.28

Rotational constants (GHz): 2.316, 0.338, 0.312